**Geometry (calculated, gas phase, Å, at the energy minimum)**

CCO[C@H]1C[C@H](F)[C@H](Br)[C@@H](NO)[C@]2(C#N)[C@H](CC[C@@H]2C(N)(F)F)N1, C14H22BrF3N4O2

46
CCO[C@H]1C[C@H](F)[C@H](Br)[C@@H](NO)[C@]2(C#N)[C@H](CC[C@@H]2C(N)(F)F)N1 C14H22BrF3N4O2
N -2.21 2.27 1.76
H -2.15 -0.46 -1.91
C -0.29 1.43 0.16
C -1.36 1.92 1.06
H -2.83 0.42 -0.53
H -1.16 -5.52 0.24
H -2.80 -5.25 0.85
N 1.92 2.98 -1.44
F 1.83 -1.01 2.37
C 0.78 2.39 -2.03
H 2.18 3.02 0.98
H -2.36 -3.82 -1.12
O 1.59 2.85 2.81
H 0.06 -0.31 -1.01
F 0.39 3.07 -3.16
C -0.72 0.04 -0.34
Br 3.87 1.24 1.03
H 1.41 -1.83 -0.80
F 1.14 1.16 -2.50
H -2.50 2.36 -1.81
C -1.95 0.34 -1.19
C 2.12 0.49 0.52
H -0.63 3.34 -0.83
H -1.76 -0.95 1.14
C -1.94 -3.56 -0.16
H 2.17 0.49 -0.56
H 3.17 -1.29 0.93
C 1.30 -2.00 0.27
H -1.40 1.56 -2.91
C 2.14 -0.97 1.02
H -1.42 -4.56 1.70
N -0.83 -0.89 0.75
H -2.61 -2.83 0.30
H -0.28 -2.66 1.57
H 0.84 3.36 3.15
C -1.64 1.69 -1.86
H 0.65 0.93 1.99
H 2.66 3.06 -2.12
C -0.17 -2.14 0.62
C -0.43 2.31 -1.11
C -1.82 -4.80 0.72
O -0.68 -2.97 -0.44
H 1.69 3.89 -1.08
H 1.75 -2.98 0.46
N 1.29 2.78 1.41
C 0.97 1.40 1.06

Rotational constants (GHz): 0.238, 0.175, 0.136

CCO[C@H]1C[C@H](F)[C@H](Br)[C@@H](NO)[C@]2(C#N)[C@@H](CC[C@H]2C(N)(F)F)N1, C14H22BrF3N4O2

46
CCO[C@H]1C[C@H](F)[C@H](Br)[C@@H](NO)[C@]2(C#N)[C@@H](CC[C@H]2C(N)(F)F)N1 C14H22BrF3N4O2
C -0.12 2.52 -1.41
H 1.55 3.44 -0.48
H -1.93 -2.62 0.20
H 2.21 -0.09 2.95
H -3.37 0.58 -3.55
H 1.95 -0.32 4.58
H 4.24 0.81 0.65
C -0.83 -0.81 -0.21
H 0.38 1.74 1.11
H -0.80 3.10 -0.79
C -0.76 1.18 -1.69
H -2.90 -1.17 0.31
C -2.43 0.25 -3.12
C -0.30 -0.66 2.14
H -0.64 -0.80 -3.78
H -2.17 0.75 -0.29
C 0.87 -2.27 0.64
C 0.46 -0.96 3.42
H 1.67 -0.08 -0.75
H -2.66 -0.47 -2.32
H -2.38 -1.08 2.63
C 1.23 2.43 -0.73
N -1.19 0.56 -0.45
N 1.51 -0.08 3.69
H -0.58 0.39 2.19
N 2.80 -0.38 0.97
C -1.58 -1.52 2.04
C -1.57 -0.40 -4.18
F -0.43 -0.87 4.46
N 1.23 -3.35 0.44
H 0.02 3.05 -2.35
H 2.86 -1.39 0.88
C 1.56 0.06 0.32
Br 2.64 2.44 1.71
H -2.11 -1.23 -4.63
F 2.16 1.94 -1.65
C -1.92 -1.59 0.54
O -1.84 1.42 -2.57
C 1.30 1.59 0.55
C 0.40 -0.88 0.78
H -1.32 0.31 -4.96
H -1.38 -2.51 2.43
H -0.03 0.51 -2.16
H -0.54 -1.31 -1.14
F 0.84 -2.28 3.43
O 3.90 0.05 0.16

Rotational constants (GHz): 0.234, 0.188, 0.132

CCO[C@H]1C[C@H](F)[C@@H](Br)[C@H](NO)[C@]2(C#N)[C@@H](CC[C@@H]2C(N)(F)F)N1, C14H22BrF3N4O2

46
CCO[C@H]1C[C@H](F)[C@@H](Br)[C@H](NO)[C@]2(C#N)[C@@H](CC[C@@H]2C(N)(F)F)N1 C14H22BrF3N4O2
N 1.54 2.49 -2.78
C 1.42 1.00 0.20
H -3.18 0.43 -0.24
H 1.56 0.26 -0.59
O -0.76 -3.11 0.17
C 1.57 0.27 1.56
H -0.52 -1.69 1.65
H -2.65 2.00 0.40
H 1.53 -3.05 0.69
H 2.51 2.62 0.75
H 2.06 2.55 -1.91
N 2.42 2.02 -0.07
H -0.51 -0.78 -1.13
H -3.50 -3.88 1.98
H -1.21 0.39 1.46
H 4.04 1.59 -0.98
H 0.61 0.22 2.07
C -2.15 -3.29 0.41
H 3.13 -1.15 1.13
N -0.28 3.56 1.72
F 2.00 -1.74 2.68
C -2.36 1.14 -0.21
H -0.45 3.19 -1.37
C -1.10 0.50 0.39
O 3.69 1.34 -0.12
F 0.61 0.36 -2.63
C 2.08 -1.15 1.42
F -0.38 1.92 -3.74
C -0.00 1.57 0.03
H 2.09 2.18 -3.57
N -0.85 -0.80 -0.18
C 1.27 -2.02 0.47
H -1.89 -4.60 2.10
H -2.54 2.34 -2.04
C -0.45 2.10 -1.40
H -2.15 -2.91 2.55
C -0.25 -1.87 0.60
C -0.15 2.69 0.97
H -2.46 -4.08 -0.27
H 1.56 -1.83 -0.57
C 0.38 1.75 -2.63
H -2.69 -2.38 0.14
C -2.44 -3.69 1.85
C -1.90 1.58 -1.59
Br 2.65 1.24 2.86
H -1.89 0.72 -2.26

Rotational constants (GHz): 0.213, 0.197, 0.134

ON[C@]12CCCO[C@H]1CCC2, C8H15NO2

26
ON[C@]12CCCO[C@H]1CCC2 C8H15NO2
H 1.11 -2.24 0.12
O -0.03 1.33 -1.23
H 2.05 2.30 1.21
C 1.59 1.57 0.54
C -0.00 -0.40 0.48
C 0.88 0.49 1.35
H -2.27 -1.05 -1.21
H -1.47 -0.16 -2.50
O -1.66 -0.42 2.17
H -0.68 -2.71 -1.38
H 0.27 -1.78 -2.52
H 1.63 -0.86 -0.84
H -0.33 -1.80 1.88
H 0.25 0.96 2.10
H -0.18 2.77 0.24
C -0.23 -1.73 -1.56
H 2.38 1.15 -0.08
C -1.32 -0.64 -1.53
H 1.61 -0.13 1.88
H -1.66 0.94 -0.03
C 0.58 2.26 -0.36
C -0.84 0.40 -0.53
C 0.75 -1.37 -0.43
H -2.57 -0.66 1.97
N -0.91 -1.24 1.26
H 1.06 3.00 -1.00

Rotational constants (GHz): 1.388, 1.179, 0.896

C=CCNC(=S)NN, C4H9N3S

17
C=CCNC(=S)NN C4H9N3S
H -0.50 -3.20 -0.59
H 2.49 3.03 0.69
H 1.86 0.70 1.15
C -0.33 -1.39 0.25
H 0.71 3.47 0.46
H -0.99 1.79 0.70
C -0.31 0.97 0.94
S 0.05 -2.02 1.74
H -0.70 0.13 -0.99
N -0.44 -2.23 -0.83
H -1.92 -2.10 -2.16
N -0.53 -0.09 -0.02
H -0.57 0.57 1.92
C 1.11 1.45 0.93
H -0.40 -2.07 -2.80
C 1.45 2.72 0.68
N -0.98 -1.75 -2.03

Rotational constants (GHz): 2.363, 1.053, 0.789